Acidities (computed, isolated molecules, 298.15 K, machine-learned potential, ±1.8 kJ/mol)

CC(C[N+](=O)[O-])C(=O)O:

| ion formed | atom | deprotonation enthalpy (kJ/mol) |
| --- | --- | --- |
| CC(C[N+](=O)[O-])C(=O)[O-] | O | 1387.0 |
| CC([CH-][N+](=O)[O-])C(=O)O | C | 1394.2 |
| C[C-](C[N+](=O)[O-])C(=O)O | C | 1470.3 |

CC(O)CCBr:

| ion formed | atom | deprotonation enthalpy (kJ/mol) |
| --- | --- | --- |
| CC([O-])CCBr | O | 1532.5 |

C#CCC(C)=NC:

| ion formed | atom | deprotonation enthalpy (kJ/mol) |
| --- | --- | --- |
| [C-]#CCC(C)=NC | C | 1572.1 |